Proton affinities of COC(NC(=O)c1ccccc1)[N+](=O)[O-], computed (isolated molecules, 298.15 K, ±0.03 eV):

ion formed,atom,proton affinity (eV)
COC(NC(=[OH+])c1ccccc1)[N+](=O)[O-],O,9.146